Computed positions (Å) and forces (kcal/mol/Å, ±0.2), distorted molecules. Atoms in the order of the SMILES, hydrogens last

C(=C\Oc1ccccc1)/OCCc1ccccc1:

Energy above the relaxed shape: 80.9 kcal/mol

C1: at (-1.261, 1.861, 0.961); force (-131.6, 27.5, 6.5)
C2: at (0.007, 1.812, 0.881); force (92.2, 10.3, -11.2)
O3: at (0.770, 2.913, 1.137); force (17.2, 33.4, 6.6)
C4: at (1.825, 3.309, 0.264); force (-116.6, -77.1, 2.7)
C5: at (1.795, 2.748, -1.025); force (114.4, 78.4, 3.8)
C6: at (2.904, 3.243, -1.830); force (-64.4, -56.8, -37.0)
C7: at (3.769, 4.211, -1.420); force (13.8, -19.2, -8.3)
C8: at (3.642, 4.644, -0.149); force (-4.6, 43.5, 67.4)
C9: at (2.615, 4.256, 0.763); force (72.3, 29.2, -55.1)
O10: at (-2.165, 0.818, 0.898); force (47.0, -42.4, -23.6)
C11: at (-1.481, -0.492, 0.516); force (-37.2, 4.5, 50.6)
C12: at (-2.654, -1.608, 0.425); force (-61.0, 215.6, 23.8)
C13: at (-2.097, -2.789, 0.196); force (76.1, -175.0, 38.5)
C14: at (-1.631, -3.633, 1.253); force (-52.4, 84.7, 16.1)
C15: at (-1.084, -4.824, 0.951); force (39.4, -90.7, 116.2)
C16: at (-0.886, -5.398, -0.240); force (-83.9, 158.6, -92.2)
C17: at (-1.398, -4.524, -1.395); force (59.7, -76.1, 114.9)
C18: at (-1.874, -3.316, -1.042); force (-39.6, 50.7, -116.4)
H19: at (-1.840, 2.829, 1.075); force (24.7, -28.5, 1.8)
H20: at (0.607, 0.978, 0.662); force (7.1, -30.5, -3.1)
H21: at (1.137, 2.022, -1.339); force (-29.7, -29.0, -13.1)
H22: at (3.011, 2.844, -2.865); force (-3.4, 5.9, 20.7)
H23: at (4.624, 4.471, -2.024); force (-2.9, 6.0, -2.1)
H24: at (4.332, 5.403, 0.198); force (1.6, 0.3, 2.1)
H25: at (2.518, 4.721, 1.701); force (-4.8, 2.5, 21.5)
H26: at (-0.753, -0.781, 1.342); force (-23.4, 8.4, -18.5)
H27: at (-0.897, -0.409, -0.385); force (-3.3, 6.5, -13.6)
H28: at (-3.236, -1.397, 1.375); force (15.9, -20.3, -21.7)
H29: at (-3.326, -1.268, -0.410); force (13.4, -6.2, 16.0)
H30: at (-1.873, -3.261, 2.324); force (17.3, -22.9, -41.8)
H31: at (-0.808, -5.485, 1.891); force (-8.5, 30.9, -42.4)
H32: at (-0.497, -6.258, -0.472); force (47.5, -106.1, -14.7)
H33: at (-1.198, -4.908, -2.338); force (-3.7, -1.9, -40.7)
H34: at (-2.222, -2.721, -1.993); force (11.4, -14.4, 46.4)

Bond to hydrogen, length, relaxed length, force on H away from its neighbour:
C1–H19 1.134 1.080 -36.8
C2–H20 1.050 1.081 28.9
C5–H21 1.029 1.081 43.5
C6–H22 1.114 1.081 -21.7
C7–H23 1.079 1.080 0.3
C8–H24 1.083 1.081 1.9
C9–H25 1.051 1.080 20.7
C11–H26 1.138 1.095 -30.5
C11–H27 1.077 1.095 10.1
C12–H28 1.134 1.089 -30.1
C12–H29 1.124 1.091 -21.8
C14–H30 1.159 1.082 -49.6
C15–H31 1.182 1.081 -53.0
C16–H32 0.972 1.081 116.4
C17–H33 1.038 1.080 37.0
C18–H34 1.175 1.082 -48.2

COC(=O)[C@@H](Cl)Cc1ccc([N+](=O)[O-])cc1:

Energy above the relaxed shape: 94.1 kcal/mol

C1: at (-1.317, 1.903, -3.109); force (-42.2, -120.0, 136.9)
O2: at (-0.067, 1.189, -2.622); force (-52.9, 39.5, -54.1)
C3: at (0.448, 1.764, -1.555); force (8.6, -24.6, 10.9)
O4: at (-0.052, 2.609, -0.882); force (-8.5, 23.1, 8.0)
C5: at (1.726, 1.037, -1.244); force (-0.8, -4.5, -26.2)
Cl6: at (3.014, 1.997, -2.077); force (0.1, -1.3, 10.6)
C7: at (1.947, 0.823, 0.211); force (38.7, -51.4, 33.2)
C8: at (0.895, -0.245, 0.852); force (-9.1, 338.4, -9.4)
C9: at (1.082, -1.450, 0.814); force (146.5, -224.5, -85.7)
C10: at (0.262, -2.376, 1.218); force (-156.8, -66.3, 128.0)
C11: at (-0.900, -1.861, 1.976); force (61.4, -22.9, -59.5)
N12: at (-1.887, -2.856, 2.458); force (-93.6, 242.2, 38.8)
O13: at (-2.961, -2.349, 2.922); force (30.1, 13.4, -9.6)
O14: at (-1.777, -3.958, 2.403); force (65.0, -230.4, -27.3)
C15: at (-1.102, -0.468, 2.042); force (26.7, -73.2, -8.7)
C16: at (-0.219, 0.389, 1.495); force (32.5, -29.8, -23.5)
H17: at (-1.742, 1.434, -3.922); force (0.4, -27.4, -43.2)
H18: at (-1.317, 2.893, -3.166); force (23.9, 93.7, -5.7)
H19: at (-2.151, 1.654, -2.183); force (50.7, 18.8, -57.9)
H20: at (1.686, 0.120, -1.838); force (4.5, -0.6, 10.6)
H21: at (3.070, 0.389, 0.296); force (-59.7, 24.4, 4.5)
H22: at (1.827, 1.768, 0.761); force (7.9, -7.6, -5.0)
H23: at (1.967, -1.930, 0.296); force (-12.2, 27.7, 11.4)
H24: at (0.363, -3.461, 1.377); force (11.4, 14.2, -21.8)
H25: at (-1.890, -0.230, 2.594); force (-78.1, 37.0, 46.5)
H26: at (-0.389, 1.440, 1.525); force (5.4, 11.9, -2.0)

Bond to hydrogen, length, relaxed length, force on H away from its neighbour:
C1–H17 1.030 1.083 46.4
C1–H18 0.992 1.087 93.9
C1–H19 1.271 1.086 -79.1
C5–H20 1.093 1.086 -5.4
C7–H21 1.207 1.089 -64.0
C7–H22 1.100 1.088 -9.9
C9–H23 1.132 1.082 -26.5
C10–H24 1.101 1.078 -16.1
C15–H25 0.991 1.079 96.9
C16–H26 1.065 1.080 10.8

C/C(O)=C\CF:

Energy above the relaxed shape: 30.0 kcal/mol

C1: at (0.133, -0.141, -1.600); force (-1.2, -0.5, 1.1)
C2: at (0.681, -0.377, -0.235); force (5.4, -7.6, -13.0)
O3: at (1.854, -1.066, -0.318); force (-6.9, 6.8, 1.8)
C4: at (0.156, -0.002, 0.939); force (-28.5, 2.6, 17.3)
C5: at (-1.110, 0.748, 1.101); force (-8.2, -33.8, 6.2)
F6: at (-2.456, -0.358, 1.629); force (69.2, 58.5, -27.6)
H7: at (-0.826, 0.364, -1.577); force (0.0, -0.3, 0.1)
H8: at (0.013, -1.099, -2.103); force (0.1, 0.1, 0.4)
H9: at (0.838, 0.450, -2.182); force (0.5, 0.2, 0.4)
H10: at (2.187, -1.223, 0.570); force (0.5, -0.7, 0.8)
H11: at (0.677, -0.283, 1.848); force (-0.4, 0.6, 0.1)
H12: at (-1.023, 1.510, 1.873); force (-15.8, -13.8, 8.4)
H13: at (-1.432, 1.221, 0.177); force (-14.9, -12.1, 3.9)

Bond to hydrogen, length, relaxed length, force on H away from its neighbour:
C1–H7 1.084 1.084 -0.1
C1–H8 1.089 1.089 -0.3
C1–H9 1.089 1.089 0.2
O3–H10 0.961 0.961 1.0
C4–H11 1.085 1.085 -0.3
C5–H12 1.088 1.088 -5.0
C5–H13 1.087 1.087 -4.2

CC(=O)OOCc1ccc(N)cc1:

Energy above the relaxed shape: 200.1 kcal/mol

C1: at (-0.865, -1.816, -2.541); force (-56.6, -252.0, 50.5)
C2: at (-0.553, -2.140, -1.088); force (-69.8, -11.2, 44.7)
O3: at (-1.381, -2.323, -0.076); force (113.1, 23.4, -127.4)
O4: at (0.812, -2.216, -1.203); force (-27.7, -28.2, 91.7)
O5: at (1.161, -2.682, 0.216); force (58.2, 60.7, 6.0)
C6: at (1.869, -1.390, 0.719); force (-132.3, -66.4, 177.3)
C7: at (0.950, -0.226, 0.787); force (146.9, 67.2, -143.5)
C8: at (-0.077, -0.089, 1.513); force (-183.4, 18.2, 140.6)
C9: at (-0.841, 1.185, 1.632); force (18.3, -123.1, -24.7)
C10: at (-0.533, 2.106, 0.636); force (-395.9, 41.8, 301.6)
N11: at (-1.390, 3.198, 0.675); force (-107.8, -132.8, 24.5)
C12: at (0.441, 2.163, 0.027); force (464.2, -14.2, -328.5)
C13: at (1.287, 0.977, -0.048); force (33.6, -26.5, -14.8)
H14: at (-0.158, -2.254, -3.234); force (-4.7, 1.4, 0.1)
H15: at (-1.966, -2.221, -2.607); force (48.1, 2.7, -12.9)
H16: at (-1.042, -0.936, -2.628); force (-29.1, 250.3, -28.7)
H17: at (2.431, -1.483, 1.915); force (-47.9, -15.2, -79.3)
H18: at (2.597, -1.182, 0.182); force (151.9, 31.0, -124.5)
H19: at (-0.439, -1.037, 2.063); force (10.3, 42.4, -12.3)
H20: at (-1.834, 1.117, 2.107); force (18.6, 10.4, -2.9)
H21: at (-1.047, 3.976, 0.480); force (100.5, 187.3, -75.5)
H22: at (-1.847, 3.449, 1.511); force (-18.5, -25.2, 29.8)
H23: at (0.784, 3.027, -0.772); force (-28.2, -47.3, 54.1)
H24: at (2.244, 0.927, -0.833); force (-61.6, 5.4, 54.0)

Bond to hydrogen, length, relaxed length, force on H away from its neighbour:
C1–H14 1.083 1.085 -3.7
C1–H15 1.175 1.085 -45.3
C1–H16 0.902 1.088 252.7
C6–H17 1.325 1.091 -90.8
C6–H18 0.928 1.092 198.1
C8–H19 1.154 1.082 -43.9
C9–H20 1.103 1.082 -18.6
N11–H21 0.872 1.006 223.4
N11–H22 0.985 1.006 27.4
C12–H23 1.226 1.082 -76.5
C13–H24 1.239 1.083 -82.0

O=C(C(=O)C1CC1)c1ccncc1:

Energy above the relaxed shape: 12.9 kcal/mol

O1: at (-1.211, 1.322, 1.034); force (0.5, -0.2, 0.8)
C2: at (-0.643, 0.525, 0.318); force (0.2, 0.1, 1.0)
C3: at (0.334, -0.463, 0.973); force (-0.3, -0.6, -0.5)
O4: at (0.507, -1.562, 0.486); force (0.0, 0.3, 0.0)
C5: at (0.961, -0.018, 2.229); force (0.2, 0.2, 0.4)
C6: at (2.359, -0.545, 2.497); force (-0.6, -0.2, -0.1)
C7: at (1.218, -1.092, 3.268); force (0.2, -0.6, -0.9)
C8: at (-0.911, 0.459, -1.148); force (-3.6, 3.0, 3.7)
C9: at (-0.109, -0.232, -2.052); force (-0.6, 0.2, -1.0)
C10: at (-0.437, -0.175, -3.402); force (0.0, 0.1, 0.1)
N11: at (-1.482, 0.497, -3.888); force (0.5, -0.4, 1.3)
C12: at (-2.246, 1.153, -3.008); force (-4.2, 3.3, 0.5)
C13: at (-2.003, 1.171, -1.643); force (-52.0, 44.7, 54.6)
H14: at (0.704, 0.970, 2.571); force (0.0, 0.1, 0.0)
H15: at (2.775, -1.169, 1.720); force (0.1, -0.2, 0.0)
H16: at (3.040, 0.132, 2.986); force (0.2, 0.3, 0.1)
H17: at (1.097, -0.798, 4.297); force (-0.1, 0.1, 0.6)
H18: at (0.872, -2.081, 3.005); force (0.2, 0.5, 0.2)
H19: at (0.740, -0.808, -1.723); force (0.1, 0.0, 0.3)
H20: at (0.168, -0.699, -4.129); force (0.4, -0.3, -0.3)
H21: at (-3.090, 1.690, -3.420); force (0.3, -0.2, 0.0)
H22: at (-2.766, 1.833, -0.833); force (58.3, -50.3, -60.7)

Bond to hydrogen, length, relaxed length, force on H away from its neighbour:
C5–H14 1.077 1.077 0.1
C6–H15 1.080 1.080 0.2
C6–H16 1.078 1.078 0.4
C7–H17 1.077 1.077 0.6
C7–H18 1.080 1.080 -0.6
C9–H19 1.077 1.077 0.2
C10–H20 1.081 1.081 0.6
C12–H21 1.082 1.082 -0.3
C13–H22 1.295 1.079 -98.0

CC(=O)CN(C=O)Cc1ccccc1:

Energy above the relaxed shape: 11.2 kcal/mol

C1: at (1.116, 3.584, -0.465); force (-24.2, 24.0, 20.1)
C2: at (1.315, 2.322, 0.258); force (91.6, -64.5, 20.7)
O3: at (2.459, 1.845, 0.561); force (-74.9, 43.3, -23.1)
C4: at (0.105, 1.511, 0.617); force (-25.6, 31.7, -1.5)
N5: at (0.359, 0.402, 1.434); force (14.6, -63.1, -26.4)
C6: at (0.347, 0.492, 2.766); force (11.4, 9.3, 18.0)
O7: at (0.078, 1.510, 3.372); force (-5.3, 2.2, 5.0)
C8: at (0.860, -0.849, 0.775); force (25.1, 30.7, -2.9)
C9: at (-0.105, -1.467, -0.202); force (26.2, 17.9, -2.8)
C10: at (0.333, -1.765, -1.500); force (-61.3, -16.4, 19.2)
C11: at (-0.596, -2.364, -2.384); force (37.3, 10.5, -10.9)
C12: at (-1.882, -2.612, -1.989); force (-23.3, -9.4, 22.5)
C13: at (-2.286, -2.330, -0.650); force (2.1, 8.4, -34.5)
C14: at (-1.405, -1.684, 0.203); force (-19.1, -25.5, -7.3)
H15: at (0.663, 4.293, 0.279); force (7.8, -9.5, -15.9)
H16: at (2.029, 3.989, -0.822); force (18.2, 6.0, -4.8)
H17: at (0.408, 3.495, -1.283); force (-3.2, -3.5, -0.7)
H18: at (-0.563, 2.186, 1.175); force (-0.4, -3.6, -4.9)
H19: at (-0.418, 1.210, -0.300); force (1.8, 0.7, 2.4)
H20: at (0.678, -0.430, 3.278); force (-6.0, 1.5, -3.5)
H21: at (1.125, -1.530, 1.575); force (-3.2, -4.6, 3.7)
H22: at (1.833, -0.607, 0.258); force (-22.4, -2.9, 10.5)
H23: at (1.320, -1.563, -1.771); force (31.7, 5.8, -11.4)
H24: at (-0.256, -2.614, -3.399); force (-7.0, 2.9, 10.9)
H25: at (-2.579, -3.070, -2.694); force (3.8, 3.7, 7.8)
H26: at (-3.311, -2.516, -0.365); force (0.8, -1.9, 2.6)
H27: at (-1.743, -1.470, 1.200); force (3.4, 6.3, 7.1)

Bond to hydrogen, length, relaxed length, force on H away from its neighbour:
C1–H15 1.123 1.092 -19.7
C1–H16 1.061 1.085 19.6
C1–H17 1.085 1.090 2.9
C4–H18 1.101 1.091 -4.4
C4–H19 1.098 1.093 -3.1
C6–H20 1.105 1.100 -4.7
C8–H21 1.084 1.092 4.8
C8–H22 1.128 1.091 -24.8
C10–H23 1.043 1.083 34.1
C11–H24 1.099 1.080 -12.9
C12–H25 1.092 1.081 -9.0
C13–H26 1.080 1.081 0.3
C14–H27 1.074 1.082 6.8

C=C[C@@H](OC/C=C\c1ccccc1)c1cccs1:

Energy above the relaxed shape: 74.7 kcal/mol

C1: at (2.600, 3.098, 1.297); force (-0.4, 0.0, -0.5)
C2: at (2.623, 2.619, 0.056); force (-1.0, -0.2, 0.5)
C3: at (2.162, 1.244, -0.332); force (5.2, -3.7, -0.8)
O4: at (1.743, 0.556, 0.834); force (-1.2, 1.0, -0.4)
C5: at (1.725, -0.859, 0.669); force (0.3, -0.5, -0.4)
C6: at (1.275, -1.486, 1.947); force (0.7, 0.0, 0.5)
C7: at (0.042, -1.949, 2.191); force (-0.7, -0.2, 0.6)
C8: at (-1.125, -1.880, 1.296); force (0.2, -0.2, 0.3)
C9: at (-2.026, -2.949, 1.268); force (-0.3, 0.8, -0.9)
C10: at (-3.129, -2.927, 0.424); force (0.3, 0.3, 0.1)
C11: at (-3.357, -1.826, -0.396); force (0.3, 0.0, 0.2)
C12: at (-2.483, -0.744, -0.355); force (-0.1, -0.2, -0.3)
C13: at (-1.379, -0.766, 0.489); force (0.1, -0.1, -0.1)
C14: at (1.056, 1.337, -1.354); force (37.7, -14.1, 20.1)
C15: at (0.006, 2.217, -1.363); force (122.8, 9.8, 124.9)
C16: at (-0.628, 1.816, -2.384); force (-327.9, 244.9, -35.1)
C17: at (-0.508, 0.949, -3.233); force (64.6, -167.4, -124.3)
S18: at (0.941, 0.239, -2.671); force (44.7, -34.1, 3.3)
H19: at (2.940, 4.102, 1.504); force (0.2, 0.0, 0.0)
H20: at (2.244, 2.494, 2.118); force (0.1, -0.1, 0.0)
H21: at (2.974, 3.231, -0.766); force (0.3, 0.2, -0.5)
H22: at (3.009, 0.705, -0.781); force (0.2, 0.1, 0.9)
H23: at (1.062, -1.141, -0.153); force (0.3, 0.1, 0.1)
H24: at (2.738, -1.198, 0.423); force (-0.3, 0.1, -0.1)
H25: at (2.024, -1.593, 2.722); force (-0.2, 0.0, -0.3)
H26: at (-0.128, -2.448, 3.139); force (0.1, 0.2, -0.5)
H27: at (-1.851, -3.806, 1.905); force (0.2, -0.5, 0.4)
H28: at (-3.811, -3.766, 0.407); force (0.1, 0.0, 0.0)
H29: at (-4.216, -1.807, -1.051); force (-0.1, 0.1, -0.1)
H30: at (-2.658, 0.123, -0.976); force (-0.4, 0.3, -0.1)
H31: at (-0.723, 0.092, 0.539); force (0.2, 0.0, 0.2)
H32: at (-0.107, 2.992, -0.622); force (-8.7, 0.2, -7.7)
H33: at (-1.778, 2.585, -2.623); force (67.4, -45.6, 14.1)
H34: at (-0.996, 0.565, -4.113); force (-4.3, 9.0, 5.8)

Bond to hydrogen, length, relaxed length, force on H away from its neighbour:
C1–H19 1.080 1.080 0.1
C1–H20 1.080 1.080 0.0
C2–H21 1.083 1.083 0.6
C3–H22 1.100 1.100 -0.3
C5–H23 1.093 1.093 -0.3
C5–H24 1.096 1.096 -0.3
C6–H25 1.083 1.083 -0.4
C7–H26 1.085 1.085 -0.5
C9–H27 1.082 1.082 0.7
C10–H28 1.081 1.081 -0.1
C11–H29 1.080 1.080 0.1
C12–H30 1.081 1.081 0.4
C13–H31 1.081 1.081 0.1
C15–H32 1.078 1.078 -4.2
C16–H33 1.404 1.081 -82.6
C17–H34 1.077 1.077 -6.0